# Enthalpies of isomers, calculated (gas phase, 298.15 K)

## C5H12NOPS (±0.8 kJ/mol)

isomer: ΔH relative to the lowest isomer listed (kJ/mol)
CSC/C(=N\O)P(C)C: 2.4
CSC/C(=N/O)P(C)C: 0.0

## C9H15NO2 (±0.9 kJ/mol)

C=CO[C@H](/C=C\CC)NC(C)=O: 3.3
C=CO[C@H](/C=C/CC)NC(C)=O: 0.0

## C11H9NOS (±3 kJ/mol)

C[S@](=O)C1=C[C@@H]1c1ccc(C#N)cc1: 425.2
N#Cc1ccc(CC(=S)[C@H]2CO2)cc1: 276.9
S=C(Cc1ccncc1)c1ccco1: 202.1
CSc1ccc2ncccc2c1C=O: 114.4
CC(=O)c1ccc2ccc(S)cc2n1: 59.4
NC(=O)c1ccc2cccc(S)c2c1: 0.0

## C8H16O (±0.8 kJ/mol)

C[C@@H]1CC[C@H](CO)CC1: 16.7
C[C@@H]1CC[C@@H](CO)CC1: 0.0

## C7H14O4 (±2 kJ/mol)

CC(=O)COCOCCCO: 134.5
CC(=O)CCOCOCCO: 128.4
COCOC(=O)[C@H](O)C(C)C: 54.5
CO[C@H](O)C(=O)OCC(C)C: 51.7
CC(C)[C@H](O)C(=O)OCCO: 29.0
CC(C)COC(=O)[C@H](O)CO: 20.4
CC(C)(C)COC(=O)C(O)O: 0.3
CC(C)(C)[C@H](O)C(=O)OCO: 0.0

## C7H10O2 (±1.7 kJ/mol)

CC#C[C@H](O)CC(C)=O: 79.3
C=CCO/C=C/C(C)=O: 64.5
C=C/C=C(\O)CC(C)=O: 0.0

## C16H19N5O2 (±1.4 kJ/mol)

C#CN(C(=O)c1ncc2c(n1)[C@](C)(NN)CO2)[C@@]12CCC[C@@H]1C2: 3.5
C#CN(C(=O)c1ncc2c(n1)[C@](C)(NN)CO2)[C@]12CCC[C@H]1C2: 0.0

## C12H18N2O2 (±1.1 kJ/mol)

OC[C@H]1CCCC[C@H]1OCc1cccnn1: 2.4
OC[C@H]1CCCC[C@@H]1OCc1cccnn1: 0.0